Calculated positions (Å) and forces (eV/Å, ±0.009), one bond to hydrogen stretched or pressed. Atoms in the order of the SMILES, hydrogens last

molecule,bond,relaxed length (Å),length (Å),"force on H, away from its neighbour (eV/Å)",energy above the relaxed shape (eV)
COC/C=C/N(C)CB(O)O,C5–H18,1.083,1.301,-4.080,0.539

COC/C=C/N(C)CB(O)O

25
positions, forces
C -2.657 -1.809 2.577 0.007 0.004 0.027
O -1.936 -1.236 1.512 0.000 0.014 0.004
C -1.183 -0.112 1.949 -0.053 0.015 -0.020
C -0.517 0.512 0.775 0.205 -0.175 0.246
C 0.815 0.403 0.595 1.833 -1.772 2.364
N 1.578 0.946 -0.407 0.153 -0.168 0.244
C 2.824 0.276 -0.715 0.069 0.011 -0.024
C 0.899 1.514 -1.568 -0.065 0.003 -0.004
B 0.231 0.447 -2.544 -0.009 0.010 -0.031
O 0.185 0.757 -3.870 0.003 0.003 0.029
O -0.278 -0.743 -2.134 -0.007 -0.007 -0.010
H -1.985 -2.148 3.374 -0.010 0.004 -0.014
H -3.369 -1.096 3.004 0.003 -0.005 -0.003
H -3.199 -2.663 2.182 -0.007 -0.007 -0.009
H -1.859 0.596 2.445 -0.002 -0.006 -0.003
H -0.438 -0.430 2.688 0.015 0.005 -0.012
H -1.145 1.039 0.069 0.042 -0.002 -0.025
H 1.506 -0.260 1.475 -2.169 2.085 -2.756
H 3.491 0.969 -1.224 -0.009 0.006 -0.006
H 3.301 -0.048 0.207 -0.021 0.010 -0.015
H 2.680 -0.600 -1.359 -0.008 -0.004 -0.003
H 0.143 2.222 -1.216 0.009 0.001 -0.003
H 1.625 2.110 -2.123 0.012 -0.009 0.015
H -0.277 0.081 -4.371 0.000 -0.007 -0.008
H -0.320 -0.835 -1.176 0.009 -0.007 0.020